## Calculated reaction energies (gas phase, 298.15 K, ±0.7 kcal/mol)

reaction: type; reaction enthalpy (kcal/mol); ΔG (kcal/mol); log10 K
COCCCCCC(C)(C)C + chlorine (ClCl) = COCCC(Cl)CCC(C)(C)C + hydrogen chloride (Cl): chlorination of a saturated carbon; -32.2; -31.0; 22.7
COCCCCCC(C)(C)C + chlorine (ClCl) = COCCCC(Cl)CC(C)(C)C + hydrogen chloride (Cl): chlorination of a saturated carbon; -30.9; -29.2; 21.4
COCCCCCC1CC1 + hydrogen ([H][H]) = COCCCCCC(C)C: opening of the three-membered ring with hydrogen; -36.9; -28.6; 21.0
COCCCCCC1CC1 + chlorine (ClCl) = COCCCC(Cl)CC1CC1 + hydrogen chloride (Cl): chlorination of a saturated carbon; -32.1; -30.6; 22.4
COCCCCCC=O + hydrogen ([H][H]) = COCCCCCCO: hydrogenation of the C=O bond; -16.6; -6.5; 4.8
COCCCCCC=O + methane (C) = propanal (CCC=O) + CCCCOC: exchange of groups with methane; 2.2; 0.1; -0.1
COCCCCCOC + chlorine (ClCl) = COCCC(Cl)CCOC + hydrogen chloride (Cl): chlorination of a saturated carbon; -32.2; -31.8; 23.3
COCCCCCOC + methane (C) = 2 CCCOC: exchange of groups with methane; 2.8; 0.3; -0.2
COCCCCCS(C)(=O)=O + chlorine (ClCl) = COCCC(Cl)CCS(C)(=O)=O + hydrogen chloride (Cl): chlorination of a saturated carbon; -32.4; -31.4; 23.0
COCCCCCS(C)(=O)=O + methane (C) = CCCCS(C)(=O)=O + CCOC: exchange of groups with methane; 2.7; 0.2; -0.2
CS(=O)(=O)CCCCCBr + ammonia (N) = CS(=O)(=O)CCCCCN + hydrogen bromide (Br): exchange of bromine for amino; 5.8; 6.0; -4.4
CS(=O)(=O)CCCCCBr = C=CCCCS(C)(=O)=O + hydrogen bromide (Br): loss of hydrogen bromide; 16.7; 6.3; -4.6
CS(=O)(=O)CCCCCC#N + water (O) = CS(=O)(=O)CCCCCC(N)=O: addition of water to the C≡N bond; -19.4; -6.5; 4.8
CS(=O)(=O)CCCCCC#N + methane (C) = CCCC#N + CCCS(C)(=O)=O: exchange of groups with methane; 2.3; -0.4; 0.3
CS(=O)(=O)CCCCCC1CC1 + methane (C) = ethylcyclopropane (CCC1CC1) + CCCCS(C)(=O)=O: exchange of groups with methane; 2.3; -0.5; 0.4
CS(=O)(=O)CCCCCC1CC1 + methane (C) = CCCC1CC1 + CCCS(C)(=O)=O: exchange of groups with methane; 2.4; -0.5; 0.4
CS(=O)(=O)CCCCCC=O + methylamine (CN) = CN=CCCCCCS(C)(=O)=O + water (O): imine formation with methylamine; -4.4; -2.5; 1.9
CS(=O)(=O)CCCCCC=O + hydrogen ([H][H]) = CS(=O)(=O)CCCCCCO: hydrogenation of the C=O bond; -16.7; -6.5; 4.7
CS(=O)(=O)CCCCCCO = C=CCCCCS(C)(=O)=O + water (O): loss of water; 8.6; -3.8; 2.8
CS(=O)(=O)CCCCCCO + methane (C) = CCCCCS(C)(=O)=O + ethanol (CCO): exchange of groups with methane; 3.1; -1.2; 0.9
CS(=O)(=O)CCCCCCc1ccccc1 + chlorine (ClCl) = CS(=O)(=O)CCCCCC(Cl)c1ccccc1 + hydrogen chloride (Cl): chlorination of a saturated carbon; -29.3; -29.9; 21.9
CS(=O)(=O)CCCCCCc1ccccc1 + chlorine (ClCl) = CS(=O)(=O)CCC(Cl)CCCc1ccccc1 + hydrogen chloride (Cl): chlorination of a saturated carbon; -32.6; -31.8; 23.3
CS(=O)(=O)CCCCCF + methane (C) = CCCCS(C)(=O)=O + CCF: exchange of groups with methane; 2.3; 0.0; -0.0
CS(=O)(=O)CCCCCF + chlorine (ClCl) = CS(=O)(=O)CCCCC(F)Cl + hydrogen chloride (Cl): chlorination of a saturated carbon; -31.4; -29.5; 21.6